**Proton affinities, computed (gas phase, 298.15 K, ±2 kJ/mol)**

COc1ccc(C[SiH2]B(O)O)cc1

ion formed	atom	proton affinity (kJ/mol)
COc1ccc(C[SiH2]B(O)[OH2+])cc1	O	824
C[OH+]c1ccc(C[SiH2]B(O)O)cc1	O	803

OCC=COO

ion formed	atom	proton affinity (kJ/mol)
OOC=CC[OH2+]	O	815
OCC=C[OH+]O	O	729

N#Cc1cc(C#C[N+](=O)[O-])nc([N+](=O)[O-])c1CN

ion formed	atom	proton affinity (kJ/mol)
N#Cc1cc(C#C[N+](=O)[O-])nc([N+](=O)[O-])c1C[NH3+]	N	873
N#Cc1cc(C#C[N+](=O)[O-])[nH+]c([N+](=O)[O-])c1CN	N	818

COOC=CCCN

ion formed	atom	proton affinity (kJ/mol)
COOC=CCC[NH3+]	N	957
CO[OH+]C=CCCN	O	776